Calculated positions (Å) and forces (eV/Å, ±0.009), distorted molecules. Atoms in the order of the SMILES, hydrogens last

C=CC[C@H]1C(=O)OC[C@H]1S(C)(=O)=O

Energy above the relaxed shape: 5.665 eV

25
positions, forces
C -3.775 -0.097 0.224 1.426 -2.118 1.483
C -2.427 0.123 0.002 -2.105 4.912 -2.134
C -1.260 -0.794 -0.434 -0.635 5.539 0.519
C -0.170 -0.545 0.637 -5.065 -5.792 -0.113
C 0.831 -1.764 0.421 0.824 6.460 2.870
O 0.703 -2.765 -0.126 -0.351 -3.297 -1.469
O 1.973 -1.267 1.014 0.005 0.419 -0.948
C 1.762 0.163 1.405 2.657 -2.817 6.426
C 0.454 0.747 0.791 5.853 -6.687 -1.184
S 1.126 1.317 -0.678 -5.571 8.973 -1.565
C 1.918 0.327 -1.827 1.841 -1.614 3.411
O -0.158 1.988 -1.170 3.107 -2.255 -0.456
O 2.090 2.273 -0.240 1.533 0.253 -0.063
H -4.602 0.697 0.520 2.140 -1.876 -0.826
H -3.900 -1.250 0.437 -0.873 2.277 -0.519
H -2.264 1.389 -0.224 0.222 -3.811 0.810
H -0.959 -0.502 -1.452 -0.045 0.099 0.362
H -1.563 -1.744 -0.478 -0.891 -3.760 0.240
H -0.854 -0.902 1.554 2.052 1.078 -1.175
H 2.827 0.580 1.387 -1.991 0.058 -0.799
H 1.688 -0.044 2.678 -0.399 1.146 -3.318
H 0.085 1.350 1.478 -1.922 3.733 1.967
H 2.769 -0.052 -1.151 -1.115 -0.174 -1.479
H 2.333 0.898 -2.598 0.154 1.210 -0.958
H 1.201 -0.366 -2.094 -0.847 -1.958 -1.082

O=CC(C=O)/C=C/CCO

Energy above the relaxed shape: 0.348 eV

20
positions, forces
O 2.028 1.063 0.617 -0.974 3.792 0.747
C 2.386 -0.027 0.421 -0.904 -3.416 -1.182
C 1.373 -1.117 -0.060 1.623 -1.276 0.218
C 2.002 -1.972 -1.193 1.703 1.998 0.773
O 3.034 -1.643 -1.767 -1.312 -0.479 0.522
C 0.093 -0.542 -0.522 1.513 0.111 -0.540
C -0.972 -0.487 0.221 -2.006 0.226 0.978
C -2.160 0.389 -0.056 -0.404 -1.477 -1.018
C -1.998 1.682 0.650 -0.705 1.798 0.854
O -0.886 2.445 0.206 -0.143 -0.418 0.217
H 3.394 -0.333 0.598 1.030 -0.514 0.097
H 1.253 -1.802 0.830 -0.137 0.518 -0.771
H 1.482 -2.872 -1.410 -0.587 -1.112 -0.519
H 0.163 -0.016 -1.454 -0.197 0.283 -0.405
H -0.980 -0.997 1.172 0.085 -0.107 0.255
H -3.112 -0.106 0.252 0.689 0.367 -0.134
H -2.225 0.579 -1.142 0.000 -0.034 0.382
H -2.005 1.547 1.755 0.261 -0.016 -0.536
H -2.870 2.324 0.433 0.302 -0.292 0.102
H -0.088 1.944 0.406 0.161 0.050 -0.039

CC=C=CCP(C)C

Energy above the relaxed shape: 2.683 eV

21
positions, forces
C 1.666 -2.783 0.834 0.842 -3.379 -2.630
C 1.066 -2.489 -0.548 1.791 -2.513 0.158
C 0.032 -1.754 -0.707 6.795 -4.733 1.236
C -0.888 -1.032 -0.931 -9.794 3.349 -1.768
C -0.880 0.381 -1.227 1.674 4.418 -1.065
P -1.384 1.389 0.298 -1.967 1.299 -0.508
C -0.018 1.163 1.473 -1.063 -5.177 -3.543
C -1.088 3.230 -0.389 4.974 -5.477 0.375
H 2.716 -2.642 0.711 0.877 0.569 0.370
H 1.648 -3.915 1.109 -0.573 1.883 -0.430
H 1.256 -2.191 1.566 -0.865 1.231 1.739
H 1.479 -3.042 -1.456 -0.431 0.815 1.378
H -1.927 -1.569 -0.877 1.542 1.299 -0.141
H 0.176 0.876 -1.445 -1.556 -1.630 0.220
H -1.484 0.736 -2.151 0.526 -0.822 1.732
H 0.094 0.037 1.661 -0.651 1.431 0.099
H -0.027 1.656 2.317 -0.611 2.577 4.306
H 0.852 1.326 0.988 3.111 1.034 -1.583
H -1.121 3.830 0.426 -0.479 2.145 2.050
H -1.729 3.317 -1.162 -2.061 0.879 -2.321
H 0.031 3.100 -0.737 -2.084 0.800 0.325